# Computed tautomeric equilibria (isolated molecules, 298.15 K, ±0.7 kcal/mol)

{"tautomer_a": "N=C(O)COC(=O)NCc1ccccc1", "tautomer_b": "NC(=O)COC(=O)NCc1ccccc1", "delta_h_a_to_b_kcal_per_mol": -12.2, "delta_g_a_to_b_kcal_per_mol": -12.4, "b_at_equilibrium": ">99"}
{"tautomer_a": "N=C(O)COC(O)=NCc1ccccc1", "tautomer_b": "NC(=O)COC(=O)NCc1ccccc1", "delta_h_a_to_b_kcal_per_mol": -31.9, "delta_g_a_to_b_kcal_per_mol": -32.8, "b_at_equilibrium": ">99"}
{"tautomer_a": "NC(O)=COC(=O)NCc1ccccc1", "tautomer_b": "NC(=O)COC(=O)NCc1ccccc1", "delta_h_a_to_b_kcal_per_mol": -25.7, "delta_g_a_to_b_kcal_per_mol": -25.5, "b_at_equilibrium": ">99"}
{"tautomer_a": "NC(O)=COC(O)=NCc1ccccc1", "tautomer_b": "NC(=O)COC(=O)NCc1ccccc1", "delta_h_a_to_b_kcal_per_mol": -42.7, "delta_g_a_to_b_kcal_per_mol": -43.1, "b_at_equilibrium": ">99"}
{"tautomer_a": "CCN(CS(C)(=O)=O)c1c(Br)c(=N)[nH]n1C(C)(C)OCBr", "tautomer_b": "CCN(CS(C)(=O)=O)c1c(Br)c(N)nn1C(C)(C)OCBr", "delta_h_a_to_b_kcal_per_mol": -23.5, "delta_g_a_to_b_kcal_per_mol": -23.4, "b_at_equilibrium": ">99"}
{"tautomer_a": "CC(C)(C)c1cccc(C=CC=[N+]([O-])O)c1", "tautomer_b": "CC(C)(C)c1cccc(C=CC[N+](=O)[O-])c1", "delta_h_a_to_b_kcal_per_mol": -5.3, "delta_g_a_to_b_kcal_per_mol": -5.4, "b_at_equilibrium": ">99"}